Distorted molecules: calculated positions (Å), displacements from the relaxed shape (Å), forces (eV/Å, ±0.009) and work on the way back, half of force times distance (eV); atoms in the order of the SMILES, hydrogens last

CC#C/C=C(/C)c1ccco1

atom x y z dx dy dz Fx Fy Fz work
C1 -0.326 1.200 3.741 0.005 0.010 -0.012 -0.178 0.278 -0.648 -0.005
C2 -0.115 1.340 2.285 0.009 -0.016 -0.033 -0.292 0.079 1.826 0.032
C3 0.051 1.442 1.103 0.004 -0.033 -0.023 0.439 0.408 -1.767 -0.014
C4 0.290 1.673 -0.304 0.036 -0.010 -0.041 -0.450 -0.015 2.190 0.053
C5 0.269 0.729 -1.238 0.013 -0.007 -0.011 -0.105 0.680 -0.880 -0.002
C6 0.485 1.155 -2.660 -0.003 0.031 -0.002 -0.041 -2.404 -0.637 0.037
C7 0.022 -0.638 -0.941 -0.019 0.036 0.025 0.291 -1.517 -1.786 0.052
C8 -0.191 -1.387 0.156 -0.005 0.049 0.009 -0.174 -1.691 0.279 0.040
C9 -0.312 -2.782 -0.273 0.005 0.002 0.029 0.307 1.786 -1.617 0.021
C10 -0.169 -2.763 -1.642 -0.008 -0.012 0.006 0.202 0.845 0.748 0.004
O11 0.067 -1.481 -2.076 0.009 0.002 -0.003 -0.403 -0.060 0.875 0.003
H12 0.340 1.814 4.329 -0.026 0.006 0.012 0.388 0.130 -0.066 0.005
H13 -0.200 0.178 4.026 -0.020 0.025 -0.021 0.216 -0.684 0.243 0.013
H14 -1.325 1.479 4.048 0.018 0.001 0.016 -0.326 0.117 -0.216 0.005
H15 0.444 2.691 -0.566 0.021 -0.018 0.001 0.164 0.636 -0.293 0.004
H16 1.355 0.599 -3.056 -0.008 -0.016 0.004 -0.166 0.500 0.094 0.003
H17 -0.336 0.818 -3.321 0.023 -0.019 -0.041 0.198 0.321 0.445 0.010
H18 0.621 2.196 -2.738 -0.016 -0.002 0.001 0.207 1.128 -0.089 0.003
H19 -0.229 -1.020 1.157 0.021 0.051 0.003 -0.078 0.034 0.213 0.000
H20 -0.474 -3.644 0.301 0.029 0.013 0.003 -0.209 -0.765 0.742 0.007
H21 -0.186 -3.515 -2.423 -0.009 -0.010 -0.012 0.010 0.193 0.342 0.003

Sum of the work: 0.273 eV. Energy above the relaxed shape: 0.273 eV

COC(=O)CC(=O)OC(C)C

atom x y z dx dy dz Fx Fy Fz work
C1 -1.633 -2.811 -0.432 0.086 -0.060 0.008 -2.894 -3.560 0.948 0.014
O2 -1.484 -1.573 -0.883 -0.042 -0.137 0.051 1.927 3.211 -2.595 0.327
C3 -0.529 -1.526 -1.794 -0.107 -0.155 0.006 3.141 4.527 -1.394 0.523
O4 0.308 -2.341 -2.130 0.095 -0.018 0.036 -2.218 0.526 0.664 0.098
C5 -0.405 0.196 -2.206 -0.197 0.146 0.059 11.467 -9.938 4.781 1.714
C6 -0.243 0.960 -1.100 -0.047 -0.067 0.015 -0.983 1.784 0.771 0.031
O7 -0.937 1.936 -1.035 -0.028 -0.055 -0.012 -0.478 2.000 1.820 0.059
O8 0.728 0.528 -0.335 -0.009 -0.147 -0.115 -0.121 2.510 3.878 0.407
C9 0.773 1.504 0.943 -0.050 0.015 -0.033 1.443 1.080 -1.249 0.007
C10 2.196 1.242 1.512 -0.025 -0.047 0.000 -0.048 2.603 -1.495 0.061
C11 -0.282 1.208 1.938 -0.028 0.153 -0.008 5.065 -2.598 1.603 0.276
H12 -0.761 -3.131 0.190 0.092 0.014 0.106 -0.852 -0.271 -0.805 0.084
H13 -1.948 -3.450 -1.379 0.025 -0.034 -0.117 0.942 0.407 2.460 0.139
H14 -2.530 -2.552 0.165 0.029 0.085 -0.070 0.282 -1.854 0.415 0.089
H15 0.843 0.237 -2.691 0.102 0.152 0.103 -3.352 -0.522 1.221 0.148
H16 -0.839 0.330 -2.958 0.176 -0.003 -0.020 -7.657 2.989 -10.413 0.574
H17 0.538 2.590 0.580 -0.126 0.066 -0.098 1.206 -2.086 0.100 0.150
H18 2.945 1.500 0.748 -0.018 -0.089 -0.028 -0.331 0.138 0.048 0.004
H19 2.428 0.239 1.713 0.045 -0.002 -0.050 -0.350 -1.429 0.709 0.024
H20 2.428 1.922 2.352 0.069 0.035 -0.059 -0.379 -0.563 -0.169 0.018
H21 -1.181 1.210 1.586 0.060 0.027 0.077 -5.576 1.364 -1.760 0.217
H22 -0.035 1.615 2.910 0.163 -0.040 0.056 -0.467 0.672 -0.101 0.054
H23 -0.167 0.151 2.088 -0.053 0.143 -0.126 0.232 -0.993 0.564 0.113

Sum of the work: 5.130 eV. Energy above the relaxed shape: 5.493 eV